Conformers (computed, isolated molecules, atoms numbered as in the SMILES, hydrogens last, machine-learned potential, ±0.4 kJ/mol):

**c1ncc2c(n1)[C@H](SC[C@@]13CSCC[C@H]1CCCCN3)CCC2**

conformer	shape	energy above the lowest (kJ/mol)
1	C5-C7-S8-C9 63°; C7-S8-C9-C10 73°; S8-C9-C10-C11 46°; C9 on C10 axial; N20 on C10 equatorial; C16 on C15 equatorial; hydrogen bond N20-H···N6 2.19 Å	0.0
2	C5-C7-S8-C9 142°; C7-S8-C9-C10 -101°; S8-C9-C10-C11 71°; C9 on C10 axial; N20 on C10 equatorial; C16 on C15 equatorial	3.5
3	C5-C7-S8-C9 61°; C7-S8-C9-C10 -154°; S8-C9-C10-C11 59°; C9 on C10 axial; N20 on C10 equatorial; C16 on C15 equatorial	11.3
4	C5-C7-S8-C9 80°; C7-S8-C9-C10 -150°; S8-C9-C10-C11 176°; C9 on C10 axial; N20 on C10 equatorial; C16 on C15 equatorial	15.2
5	C5-C7-S8-C9 -48°; C7-S8-C9-C10 -162°; S8-C9-C10-C11 66°; C9 on C10 axial; N20 on C10 equatorial; C16 on C15 equatorial	17.1

**c1ncc2c(n1)[C@H](SC[C@@]13CSCC[C@@H]1CCCCN3)CCC2**

conformer	shape	energy above the lowest (kJ/mol)
1	C5-C7-S8-C9 61°; C7-S8-C9-C10 76°; S8-C9-C10-C11 51°; C9 on C10 axial; N20 on C10 equatorial; C16 on C15 axial	0.0
2	C5-C7-S8-C9 79°; C7-S8-C9-C10 -156°; S8-C9-C10-C11 -174°; C9 on C10 axial; N20 on C10 equatorial; C16 on C15 axial	5.4
3	C5-C7-S8-C9 146°; C7-S8-C9-C10 -104°; S8-C9-C10-C11 67°	7.2
4	C5-C7-S8-C9 152°; C7-S8-C9-C10 -105°; S8-C9-C10-C11 66°	7.5
5	C5-C7-S8-C9 1°; C7-S8-C9-C10 -152°; S8-C9-C10-C11 68°; C9 on C10 axial; N20 on C10 equatorial; C16 on C15 axial	11.1